Computed positions (Å), relaxed molecules. Atoms in no particular order

atom x y z
C1 0.667 -0.471 1.408
C2 -0.407 1.277 -0.146
H3 -0.222 2.306 -0.477
B4 -0.983 0.543 -1.427
H5 -0.146 -0.275 2.115
H6 0.565 -0.587 -1.860
H7 0.188 -2.578 1.383
H8 -0.557 -1.675 0.059
C9 0.325 -1.758 0.686
H10 1.634 0.538 -0.227
H11 1.287 1.543 1.150
O12 -2.247 0.814 -1.873
H13 -2.705 1.447 -1.322
O14 -0.298 -0.341 -2.197
C15 0.868 0.755 0.522
H16 -1.196 1.368 0.610
Cl17 1.660 -2.262 -0.405
H18 1.568 -0.643 2.000

Bonds of each atom but hydrogen, with their lengths:
C1: H5 1.095, C9 1.515, C15 1.526, H18 1.092
C2: H3 1.097, B4 1.585, C15 1.531, H16 1.097
B4: C2 1.585, O12 1.367, O14 1.358
C9: C1 1.515, H7 1.085, H8 1.085, Cl17 1.796
O12: B4 1.367, H13 0.956
O14: B4 1.358, H6 0.959
C15: C1 1.526, C2 1.531, H10 1.093, H11 1.091
Cl17: C9 1.796

SMILES: OB(O)CCCCCl

Atoms in the order of the SMILES: O12, B4, O14, C2, C15, C1, C9, Cl17

---

atom x y z
C1 -0.941 1.997 -3.205
O2 -1.208 1.561 -1.941
O3 1.894 -1.194 1.613
C4 -0.457 -0.664 0.171
C5 -0.037 0.812 0.053
O6 0.360 -1.494 -0.607
H7 -2.042 -0.281 -1.012
H8 -1.224 -1.107 2.085
H9 0.961 0.900 0.477
N10 -1.831 -0.832 -0.191
H11 2.056 1.494 -1.993
C12 0.748 -1.579 3.676
C13 -0.003 1.319 -1.339
H14 -0.244 -1.900 3.989
C15 0.820 -1.271 2.205
H16 -0.722 1.408 0.657
H17 -1.983 -1.806 -0.421
N18 -0.358 -1.069 1.577
H19 1.229 -1.496 -0.175
H20 0.883 2.353 -4.324
H21 1.476 -2.350 3.907
H22 1.018 -0.682 4.230
H23 -1.796 2.236 -3.809
C24 1.006 1.599 -2.201
C25 0.394 2.043 -3.418

Bonds of each atom but hydrogen, with their lengths:
C1: O2 1.363, H23 1.074, C25 1.353
O2: C1 1.363, C13 1.369
O3: C15 1.229
C4: C5 1.539, O6 1.401, N10 1.431, N18 1.467
C5: C4 1.539, H9 1.088, C13 1.482, H16 1.091
O6: C4 1.401, H19 0.970
N10: C4 1.431, H7 1.011, H17 1.012
C12: H14 1.089, C15 1.505, H21 1.085, H22 1.088
C13: O2 1.369, C5 1.482, C24 1.356
C15: O3 1.229, C12 1.505, N18 1.350
N18: C4 1.467, H8 1.005, C15 1.350
C24: H11 1.076, C13 1.356, C25 1.433
C25: C1 1.353, H20 1.075, C24 1.433

Double bond: O3=C15
Aromatic bonds: C1:O2, C1:C25, O2:C13, C13:C24, C24:C25

SMILES: CC(=O)N[C@](N)(O)Cc1ccco1

Atoms in the order of the SMILES: C12, C15, O3, N18, C4, N10, O6, C5, C13, C24, C25, C1, O2

---

atom x y z
C1 -1.744 1.414 -0.595
H2 3.447 -0.110 -2.418
C3 -3.493 0.642 0.765
H4 0.129 0.658 1.324
H5 -3.015 1.053 1.662
H6 -1.591 2.133 -1.399
H7 -1.684 -0.357 -1.873
H8 -1.238 1.797 0.297
S9 3.038 -1.118 -0.328
H10 -4.571 0.712 0.874
H11 1.046 -1.164 2.769
H12 -3.205 -0.407 0.665
H13 2.545 0.395 1.471
H14 3.230 1.113 -1.137
C15 2.007 -0.374 0.932
C16 0.501 -0.217 0.811
O17 -3.144 1.391 -0.378
C18 2.852 0.180 -1.555
H19 1.802 0.269 -1.821
H20 0.066 -1.571 -0.832
C21 1.102 -1.281 1.698
O22 2.333 -2.317 -0.848
H23 1.033 -2.292 1.319
C24 -0.235 -0.622 -0.403
C25 -1.209 0.075 -1.000

Bonds of each atom but hydrogen, with their lengths:
C1: H6 1.089, H8 1.095, O17 1.417, C25 1.498
C3: H5 1.096, H10 1.086, H12 1.092, O17 1.410
S9: C15 1.790, C18 1.796, O22 1.485
C15: S9 1.790, H13 1.082, C16 1.519, C21 1.493
C16: H4 1.080, C15 1.519, C21 1.510, C24 1.476
O17: C1 1.417, C3 1.410
C18: H2 1.088, S9 1.796, H14 1.090, H19 1.087
C21: H11 1.079, C15 1.493, C16 1.510, H23 1.082
O22: S9 1.485
C24: C16 1.476, H20 1.084, C25 1.338
C25: C1 1.498, H7 1.084, C24 1.338

Double bonds: S9=O22, C24=C25

SMILES: COC/C=C\[C@H]1C[C@H]1[S@](C)=O

Atoms in the order of the SMILES: C3, O17, C1, C25, C24, C16, C21, C15, S9, C18, O22

---

atom x y z
C1 1.344 1.615 0.646
N2 -0.337 0.142 -0.306
H3 0.847 -0.626 -1.902
C4 -0.548 -2.006 -0.834
H5 -0.608 2.152 0.087
H6 -0.428 -2.950 -1.333
H7 -1.709 0.223 1.321
C8 0.188 1.487 -0.246
C9 2.295 1.717 1.377
C10 -1.253 -0.390 0.562
H11 -2.081 -2.401 0.751
H12 0.466 1.794 -1.253
H13 3.132 1.802 2.024
C14 0.106 -0.841 -1.151
C15 -1.414 -1.719 0.256

Bonds of each atom but hydrogen, with their lengths:
C1: C8 1.466, C9 1.204
N2: C8 1.445, C10 1.369, C14 1.370
C4: H6 1.074, C14 1.373, C15 1.421
C8: C1 1.466, N2 1.445, H5 1.089, H12 1.089
C9: C1 1.204, H13 1.061
C10: N2 1.369, H7 1.077, C15 1.373
C14: N2 1.370, H3 1.077, C4 1.373
C15: C4 1.421, C10 1.373, H11 1.075

Triple bond: C1#C9
Aromatic bonds: N2:C10, N2:C14, C4:C14, C4:C15, C10:C15

SMILES: C#CCn1cccc1

Atoms in the order of the SMILES: C9, C1, C8, N2, C14, C4, C15, C10

---

atom x y z
C1 1.602 -3.348 -2.047
C2 0.301 2.054 1.041
H3 -2.250 1.530 0.285
H4 -0.572 0.419 -0.144
C5 1.474 -0.984 -0.625
H6 -0.176 -3.938 -1.023
H7 3.296 -0.466 -1.611
C8 -2.207 2.451 0.863
C9 -3.838 2.269 2.968
C10 2.531 -1.222 -1.504
H11 -0.705 3.662 1.906
C12 -3.113 2.347 2.008
H13 -4.479 2.197 3.810
N14 1.474 0.234 0.084
H15 3.396 -2.596 -2.927
H16 -2.562 3.251 0.209
C17 0.353 0.823 0.274
H18 -0.291 -1.818 0.278
H19 1.255 2.396 1.419
C20 2.593 -2.400 -2.233
C21 -0.805 2.766 1.306
C22 0.499 -1.968 -0.446
F23 1.666 -4.499 -2.738
C24 0.560 -3.160 -1.158

Bonds of each atom but hydrogen, with their lengths:
C1: C20 1.384, F23 1.344, C24 1.383
C2: C17 1.451, H19 1.082, C21 1.342
C5: C10 1.395, N14 1.409, C22 1.397
C8: H3 1.088, C12 1.464, H16 1.093, C21 1.504
C9: C12 1.206, H13 1.061
C10: C5 1.395, H7 1.081, C20 1.387
C12: C8 1.464, C9 1.206
N14: C5 1.409, C17 1.280
C17: C2 1.451, H4 1.093, N14 1.280
C20: C1 1.384, C10 1.387, H15 1.079
C21: C2 1.342, C8 1.504, H11 1.083
C22: C5 1.397, H18 1.082, C24 1.390
F23: C1 1.344
C24: C1 1.383, H6 1.079, C22 1.390

Double bonds: C2=C21, N14=C17
Triple bond: C9#C12
Aromatic bonds: C1:C20, C1:C24, C5:C10, C5:C22, C10:C20, C22:C24

SMILES: C#CC/C=C\C=N\c1ccc(F)cc1

Atoms in the order of the SMILES: C9, C12, C8, C21, C2, C17, N14, C5, C22, C24, C1, F23, C20, C10

---

atom x y z
H1 -1.952 -2.692 0.877
C2 0.878 1.261 0.386
C3 -1.666 -2.144 -0.019
O4 -0.482 -0.286 -0.836
H5 -2.574 -1.761 -0.493
H6 0.147 -1.349 0.818
H7 -1.292 -0.318 1.066
F8 1.273 3.438 1.136
F9 1.879 2.973 -0.880
C10 1.749 2.461 0.348
C11 0.325 0.781 -0.730
F12 2.985 2.188 0.795
H13 0.739 0.826 1.363
C14 -0.781 -0.988 0.369
H15 0.493 1.246 -1.690
H16 -0.724 -2.578 -1.646
O17 -0.996 -3.058 -0.861

Bonds of each atom but hydrogen, with their lengths:
C2: C10 1.483, C11 1.335, H13 1.078
C3: H1 1.089, H5 1.094, C14 1.507, O17 1.412
O4: C11 1.342, C14 1.426
F8: C10 1.342
F9: C10 1.337
C10: C2 1.483, F8 1.342, F9 1.337, F12 1.342
C11: C2 1.335, O4 1.342, H15 1.080
F12: C10 1.342
C14: C3 1.507, O4 1.426, H6 1.092, H7 1.094
O17: C3 1.412, H16 0.959

Double bond: C2=C11

SMILES: OCCO/C=C/C(F)(F)F

Atoms in the order of the SMILES: O17, C3, C14, O4, C11, C2, C10, F12, F9, F8